Computed conformers (gas phase, atoms numbered as in the SMILES, hydrogens last, ±0.004 eV)

**N#C[C@](N)(CC(N)=O)OC(F)(F)F**

conformer	shape	relative energy (eV)
1	C2-C3-N4-H14 60°; C2-C3-C5-C6 -180°; C3-C5-C6-N7 155°; C5-C6-N7-H18 -17°; C2-C3-O9-C10 74°; hydrogen bond N4-H···O8 2.02 Å	0.000
2	C2-C3-N4-H14 -83°; C2-C3-C5-C6 60°; C3-C5-C6-N7 -125°; C5-C6-N7-H18 176°; C2-C3-O9-C10 -49°; hydrogen bond N4-H···O8 2.03 Å	0.042
3	C2-C3-N4-H14 67°; C2-C3-C5-C6 76°; C3-C5-C6-N7 -80°; C5-C6-N7-H18 14°; C2-C3-O9-C10 -46°	0.063
4	C2-C3-N4-H14 178°; C2-C3-C5-C6 53°; C3-C5-C6-N7 38°; C5-C6-N7-H18 -8°; C2-C3-O9-C10 -43°; hydrogen bond N7-H···N4 2.14 Å	0.081
5	C2-C3-N4-H14 66°; C2-C3-C5-C6 74°; C3-C5-C6-N7 -78°; C5-C6-N7-H18 172°; C2-C3-O9-C10 74°	0.094

19
N#C[C@](N)(CC(N)=O)OC(F)(F)F conformer 1, 0.000 eV
N 1.428 0.269 -3.108
C 0.879 -0.082 -2.155
C 0.137 -0.525 -0.950
N -0.761 -1.543 -1.333
C -0.610 0.669 -0.353
C -1.402 0.330 0.900
N -1.624 1.383 1.721
O -1.864 -0.775 1.116
O 1.120 -1.096 -0.013
C 1.955 -0.307 0.680
F 2.916 -1.058 1.179
F 1.345 0.309 1.706
F 2.507 0.659 -0.061
H -0.278 -2.331 -1.738
H -1.318 -1.818 -0.532
H 0.082 1.488 -0.169
H -1.317 1.000 -1.113
H -1.090 2.227 1.639
H -2.108 1.203 2.582

19
N#C[C@](N)(CC(N)=O)OC(F)(F)F conformer 2, 0.042 eV
N -0.295 -2.359 0.791
C 0.092 -1.337 0.413
C 0.504 0.034 -0.002
N 1.223 0.745 0.999
C -0.747 0.812 -0.414
C -1.747 0.932 0.722
N -2.992 0.486 0.451
O -1.442 1.426 1.794
O 1.257 -0.037 -1.230
C 2.267 -0.923 -1.339
F 2.949 -1.076 -0.200
F 3.092 -0.489 -2.272
F 1.836 -2.131 -1.699
H 0.567 1.168 1.648
H 1.879 0.159 1.494
H -1.175 0.331 -1.289
H -0.413 1.813 -0.686
H -3.665 0.492 1.196
H -3.189 -0.044 -0.376

19
N#C[C@](N)(CC(N)=O)OC(F)(F)F conformer 3, 0.063 eV
N -0.316 -1.290 -2.171
C 0.022 -0.796 -1.183
C 0.333 -0.094 0.086
N 0.174 -0.991 1.162
C -0.601 1.110 0.245
C -2.003 0.705 0.670
N -2.812 0.253 -0.320
O -2.359 0.817 1.826
O 1.646 0.546 -0.013
C 2.686 -0.140 -0.525
F 2.685 -0.147 -1.854
F 2.705 -1.421 -0.129
F 3.799 0.439 -0.116
H 0.845 -1.742 1.172
H 0.123 -0.519 2.053
H -0.600 1.679 -0.681
H -0.189 1.727 1.040
H -2.444 0.002 -1.219
H -3.695 -0.138 -0.043

19
N#C[C@](N)(CC(N)=O)OC(F)(F)F conformer 4, 0.081 eV
N 1.650 -1.236 1.584
C 0.993 -0.563 0.914
C 0.115 0.265 0.058
N -1.053 0.607 0.807
C -0.248 -0.488 -1.221
C -0.835 -1.889 -1.078
N -1.689 -2.093 -0.051
O -0.560 -2.738 -1.902
O 0.835 1.424 -0.450
C 1.650 2.128 0.364
F 1.822 3.321 -0.172
F 2.838 1.557 0.508
F 1.138 2.287 1.593
H -1.658 1.197 0.250
H -0.822 1.087 1.665
H 0.645 -0.589 -1.830
H -0.957 0.134 -1.771
H -1.827 -1.385 0.649
H -2.037 -3.025 0.084

**N#C[C@](N)(CC(N)=O)Oc1ccccc1**

conformer	shape	relative energy (eV)
1	C2-C3-N4-H16 63°; C2-C3-C5-C6 -173°; C3-C5-C6-N7 131°; C5-C6-N7-H20 -14°; C2-C3-O9-C10 -75°; hydrogen bond N4-H···O8 2.07 Å	0.000
2	C2-C3-N4-H16 43°; C2-C3-C5-C6 58°; C3-C5-C6-N7 -129°; C5-C6-N7-H20 12°; C2-C3-O9-C10 -70°; hydrogen bond N4-H···O8 2.05 Å	0.072
3	C2-C3-N4-H16 58°; C2-C3-C5-C6 52°; C3-C5-C6-N7 37°; C5-C6-N7-H20 -8°; C2-C3-O9-C10 -68°; hydrogen bond N7-H···N4 2.13 Å	0.097
4	C2-C3-N4-H16 60°; C2-C3-C5-C6 -53°; C3-C5-C6-N7 -40°; C5-C6-N7-H20 2°; C2-C3-O9-C10 -68°	0.125
5	C2-C3-N4-H16 -53°; C2-C3-C5-C6 -171°; C3-C5-C6-N7 -48°; C5-C6-N7-H20 18°; C2-C3-O9-C10 50°; hydrogen bond N7-H···N4 2.07 Å	0.138

**N#C[C@](N)(CC1CC1)Oc1ccccc1**

conformer	shape	relative energy (eV)
1	C2-C3-N4-H16 58°; C2-C3-C5-C6 167°; C3-C5-C6-C7 76°; C2-C3-O9-C10 -73°; C3-O9-C10-C11 84°	0.000
2	C2-C3-N4-H16 178°; C2-C3-C5-C6 57°; C3-C5-C6-C7 -158°; C2-C3-O9-C10 68°; C3-O9-C10-C11 -82°	0.021
3	C2-C3-N4-H16 -72°; C2-C3-C5-C6 -60°; C3-C5-C6-C7 88°; C2-C3-O9-C10 -67°; C3-O9-C10-C11 -92°	0.044
4	C2-C3-N4-H16 176°; C2-C3-C5-C6 170°; C3-C5-C6-C7 83°; C2-C3-O9-C10 69°; C3-O9-C10-C11 -27°	0.049
5	C2-C3-N4-H16 52°; C2-C3-C5-C6 65°; C3-C5-C6-C7 -153°; C2-C3-O9-C10 -69°; C3-O9-C10-C11 -94°	0.052

**N#C[C@](N)(CC1CC1)c1ccc(N)cc1**

conformer	shape	relative energy (eV)
1	C2-C3-N4-H16 58°; C2-C3-C5-C6 59°; C3-C5-C6-C7 88°; C2-C3-C9-C10 -157°; C11-C12-N13-H27 157°	0.000
2	C2-C3-N4-H16 -56°; C2-C3-C5-C6 -57°; C3-C5-C6-C7 -154°; C2-C3-C9-C10 -166°; C11-C12-N13-H27 157°	0.001
3	C2-C3-N4-H16 62°; C2-C3-C5-C6 -62°; C3-C5-C6-C7 157°; C2-C3-C9-C10 14°; C11-C12-N13-H27 -26°	0.009
4	C2-C3-N4-H16 63°; C2-C3-C5-C6 65°; C3-C5-C6-C7 -153°; C2-C3-C9-C10 -159°; C11-C12-N13-H27 157°	0.029